Relaxed molecules, calculated positions (Å). Atoms in no particular order

atom,x (Å),y (Å),z (Å)
H1,3.296,1.680,2.186
H2,-3.392,0.534,-2.287
C3,1.526,1.315,0.184
H4,1.353,-3.211,-1.151
H5,1.273,-1.626,-0.201
C6,-0.257,-1.949,-1.622
H7,-4.538,-0.254,-1.084
H8,-0.659,-2.616,-2.376
C9,0.586,0.967,-0.703
N10,1.447,0.859,1.530
H11,2.341,1.972,-0.103
N12,-0.526,0.198,-0.375
O13,-3.245,-1.585,-2.127
H14,-1.080,-0.122,-2.338
H15,-0.380,-0.267,0.515
H16,0.627,1.328,-1.722
H17,1.017,2.732,2.452
H18,-0.385,1.804,1.887
C19,0.845,-2.278,-0.952
H20,2.671,0.315,3.131
H21,0.487,1.287,3.339
C22,2.765,0.718,2.124
H23,3.362,0.032,1.528
H24,-2.613,-1.543,-0.106
C25,0.598,1.722,2.346
C26,-1.050,-0.686,-1.400
C27,-3.597,-0.290,-1.615
C28,-2.477,-1.037,-1.058

Bonds of each atom but hydrogen, with their lengths:
C3: C9 1.338, N10 1.423, H11 1.085
C6: H8 1.084, C19 1.331, C26 1.508
C9: C3 1.338, N12 1.391, H16 1.082
N10: C3 1.423, C22 1.453, C25 1.460
N12: C9 1.391, H15 1.015, C26 1.451
O13: C27 1.436, C28 1.426
C19: H4 1.081, H5 1.083, C6 1.331
C22: H1 1.101, N10 1.453, H20 1.089, H23 1.087
C25: N10 1.460, H17 1.099, H18 1.088, H21 1.090
C26: C6 1.508, N12 1.451, H14 1.095, C28 1.509
C27: H2 1.083, H7 1.081, O13 1.436, C28 1.457
C28: O13 1.426, H24 1.087, C26 1.509, C27 1.457

Double bonds: C3=C9, C6=C19

SMILES: C=C[C@H](N/C=C\N(C)C)[C@H]1CO1

Atoms in the order of the SMILES: C19, C6, C26, N12, C9, C3, N10, C25, C22, C28, C27, O13

---

atom,x (Å),y (Å),z (Å)
H1,3.853,-0.377,1.862
H2,-0.463,-1.743,-2.225
C3,0.972,-0.784,3.196
H4,-2.502,-2.740,-1.237
C5,-1.181,-1.124,-1.705
C6,-3.019,0.497,-0.394
H7,-4.145,-1.302,-0.065
C8,-1.873,1.057,-0.944
H9,2.125,1.378,-2.019
H10,-3.732,1.132,0.112
H11,0.659,0.071,0.413
H12,-1.689,2.121,-0.878
C13,-2.329,-1.676,-1.151
H14,3.478,1.147,-0.105
C15,1.901,-0.289,2.610
H16,3.356,1.202,2.407
C17,3.007,0.314,1.873
C18,2.669,0.695,0.460
N19,0.198,0.820,-2.199
C20,-0.943,0.246,-1.593
C21,1.271,0.929,-1.514
H22,0.157,-1.223,3.714
C23,1.482,0.519,-0.129
C24,-3.252,-0.871,-0.492

Bonds of each atom but hydrogen, with their lengths:
C3: C15 1.205, H22 1.061
C5: H2 1.081, C13 1.389, C20 1.395
C6: C8 1.389, H10 1.081, C24 1.391
C8: C6 1.389, H12 1.082, C20 1.394
C13: H4 1.081, C5 1.389, C24 1.391
C15: C3 1.205, C17 1.459
C17: H1 1.092, C15 1.459, H16 1.093, C18 1.502
C18: H14 1.085, C17 1.502, C23 1.337
N19: C20 1.414, C21 1.278
C20: C5 1.395, C8 1.394, N19 1.414
C21: H9 1.089, N19 1.278, C23 1.460
C23: H11 1.082, C18 1.337, C21 1.460
C24: C6 1.391, H7 1.080, C13 1.391

Double bonds: C18=C23, N19=C21
Triple bond: C3#C15
Aromatic bonds: C5:C13, C5:C20, C6:C8, C6:C24, C8:C20, C13:C24

SMILES: C#CC/C=C/C=N\c1ccccc1

Atoms in the order of the SMILES: C3, C15, C17, C18, C23, C21, N19, C20, C5, C13, C24, C6, C8

---

atom,x (Å),y (Å),z (Å)
C1,0.552,-1.055,0.170
C2,-2.885,-0.413,-1.301
H3,1.350,-1.638,-0.293
H4,-2.098,-0.757,0.658
O5,0.153,0.879,1.438
C6,2.143,-0.865,2.832
N7,-4.475,0.196,-4.365
H8,1.218,-0.573,3.325
C9,-0.260,-0.675,-2.180
C10,2.368,-0.025,1.613
H11,2.517,1.257,-0.183
O12,3.443,0.466,1.337
C13,-2.584,-0.286,-2.658
H14,2.039,-1.909,2.532
C15,-3.631,-0.019,-3.602
C16,-1.868,-0.668,-0.394
H17,-1.039,-0.316,-4.149
H18,2.991,-0.770,3.502
C19,0.476,2.196,1.860
O20,1.594,1.030,-0.378
H21,0.165,-1.614,1.021
H22,-3.908,-0.310,-0.970
C23,-0.548,-0.803,-0.822
H24,0.630,2.852,1.006
H25,-0.372,2.542,2.442
C26,-1.267,-0.417,-3.098
H27,1.371,2.211,2.490
H28,0.764,-0.765,-2.517
C29,1.163,0.249,0.684

Bonds of each atom but hydrogen, with their lengths:
C1: H3 1.091, H21 1.089, C23 1.503, C29 1.529
C2: C13 1.396, C16 1.386, H22 1.080
O5: C19 1.420, C29 1.409
C6: H8 1.088, C10 1.497, H14 1.091, H18 1.085
N7: C15 1.158
C9: C23 1.394, C26 1.387, H28 1.082
C10: C6 1.497, O12 1.214, C29 1.546
O12: C10 1.214
C13: C2 1.396, C15 1.435, C26 1.395
C15: N7 1.158, C13 1.435
C16: C2 1.386, H4 1.081, C23 1.394
C19: O5 1.420, H24 1.088, H25 1.085, H27 1.095
O20: H11 0.970, C29 1.387
C23: C1 1.503, C9 1.394, C16 1.394
C26: C9 1.387, C13 1.395, H17 1.080
C29: C1 1.529, O5 1.409, C10 1.546, O20 1.387

Double bond: C10=O12
Triple bond: N7#C15
Aromatic bonds: C2:C13, C2:C16, C9:C23, C9:C26, C13:C26, C16:C23

SMILES: CO[C@](O)(Cc1ccc(C#N)cc1)C(C)=O

Atoms in the order of the SMILES: C19, O5, C29, O20, C1, C23, C9, C26, C13, C15, N7, C2, C16, C10, C6, O12